**Computed vibrations (gas phase, harmonic)**

**N#CC[C@H]1CC[C@@H](c2ccc(C(F)(F)F)cc2)C1, C14H14F3N**

Frequencies (harmonic, cm-1): 5, 20, 39, 55, 96, 101, 144, 152, 179, 220, 259, 285, 342, 367, 377, 403, 412, 433, 434, 502, 529, 584, 590, 613, 645, 657, 670, 755, 765, 786, 834, 854, 862, 876, 896, 907, 936, 962, 976, 989, 997, 1030, 1036, 1057, 1092, 1096, 1117, 1129, 1168, 1175, 1202, 1208, 1213, 1227, 1243, 1267, 1277, 1303, 1319, 1337, 1344, 1346, 1351, 1354, 1360, 1388, 1400, 1454, 1479, 1494, 1497, 1513, 1561, 1628, 1668, 2294, 3023, 3044, 3049, 3056, 3058, 3071, 3096, 3104, 3106, 3116, 3174, 3178, 3208, 3211
Zero-point energy: 159.6 kcal/mol
Entropy at 298.15 K (vibrations below 60 cm^-1 counted as 60): 534.6 J/(mol K)
Rotational constants (GHz): 1.045, 0.172, 0.159

**C[C@H](C[C@H]1CO1)OC(=O)C[S@@](C)=O, C8H14O4S**

Frequencies (harmonic, cm-1): 25, 36, 51, 62, 86, 114, 158, 171, 204, 216, 228, 258, 316, 323, 335, 398, 412, 449, 476, 527, 589, 683, 702, 785, 796, 828, 874, 894, 909, 938, 960, 975, 985, 998, 1042, 1091, 1108, 1143, 1149, 1152, 1164, 1174, 1190, 1223, 1277, 1289, 1307, 1325, 1339, 1393, 1397, 1423, 1451, 1458, 1461, 1469, 1471, 1494, 1504, 1536, 1778, 3043, 3047, 3050, 3090, 3091, 3103, 3111, 3131, 3146, 3149, 3152, 3166, 3168, 3206
Zero-point energy: 137.6 kcal/mol
Entropy at 298.15 K (vibrations below 60 cm^-1 counted as 60): 513.1 J/(mol K)
Rotational constants (GHz): 1.620, 0.316, 0.305

**CC(=O)N[C@H]1CC[C@@H](C(C)(C)C)C1=O, C11H19NO2**

Frequencies (harmonic, cm-1): 26, 34, 58, 66, 100, 111, 178, 192, 224, 244, 261, 275, 287, 315, 332, 364, 374, 398, 410, 482, 512, 524, 594, 607, 643, 660, 695, 736, 835, 876, 921, 934, 950, 952, 964, 973, 1009, 1015, 1029, 1048, 1057, 1061, 1086, 1121, 1165, 1204, 1221, 1238, 1245, 1266, 1282, 1290, 1320, 1324, 1337, 1342, 1391, 1404, 1405, 1408, 1432, 1482, 1487, 1490, 1493, 1494, 1499, 1510, 1515, 1519, 1527, 1542, 1743, 1787, 2991, 3026, 3028, 3029, 3033, 3053, 3059, 3066, 3095, 3102, 3105, 3106, 3115, 3132, 3142, 3145, 3149, 3154, 3599
Zero-point energy: 181.6 kcal/mol
Entropy at 298.15 K (vibrations below 60 cm^-1 counted as 60): 518.6 J/(mol K)
Rotational constants (GHz): 1.575, 0.361, 0.327

**CC(=O)CN(C[C@H](C)[C@H](C)Oc1cn[nH]c1)[C@H](F)C(F)(F)F, C13H19F4N3O2**

Frequencies (harmonic, cm-1): 12, 23, 29, 33, 40, 45, 56, 72, 81, 104, 114, 142, 165, 176, 195, 211, 216, 231, 248, 264, 296, 311, 327, 377, 392, 400, 425, 454, 461, 476, 514, 519, 546, 549, 580, 594, 635, 643, 694, 737, 750, 761, 800, 826, 849, 860, 888, 897, 912, 937, 942, 957, 1000, 1015, 1031, 1038, 1041, 1073, 1080, 1110, 1139, 1159, 1171, 1175, 1192, 1201, 1226, 1246, 1255, 1258, 1289, 1312, 1327, 1334, 1358, 1366, 1375, 1384, 1393, 1398, 1405, 1408, 1415, 1424, 1430, 1437, 1471, 1476, 1479, 1495, 1504, 1505, 1508, 1513, 1514, 1526, 1629, 1774, 3000, 3014, 3040, 3046, 3048, 3051, 3053, 3100, 3111, 3118, 3124, 3129, 3132, 3135, 3141, 3168, 3265, 3277, 3693
Zero-point energy: 204.8 kcal/mol
Entropy at 298.15 K (vibrations below 60 cm^-1 counted as 60): 675.7 J/(mol K)
Rotational constants (GHz): 0.418, 0.136, 0.126

**CC(=O)CN(C[C@H](C)[C@H](C)Oc1cn[nH]c1)[C@@H](F)C(F)(F)F, C13H19F4N3O2**

Frequencies (harmonic, cm-1): 14, 29, 34, 46, 48, 62, 75, 88, 101, 104, 125, 139, 144, 188, 211, 221, 228, 248, 262, 275, 288, 315, 341, 368, 374, 402, 414, 434, 453, 464, 500, 539, 544, 564, 585, 621, 646, 675, 692, 716, 746, 775, 821, 830, 849, 861, 887, 903, 922, 934, 948, 961, 972, 999, 1013, 1034, 1042, 1070, 1077, 1116, 1155, 1157, 1162, 1170, 1203, 1210, 1222, 1236, 1261, 1265, 1297, 1313, 1325, 1337, 1346, 1366, 1377, 1385, 1388, 1394, 1400, 1405, 1412, 1418, 1430, 1445, 1469, 1477, 1487, 1489, 1496, 1502, 1508, 1513, 1515, 1518, 1627, 1791, 3006, 3009, 3013, 3033, 3034, 3054, 3072, 3084, 3095, 3106, 3109, 3114, 3131, 3133, 3143, 3162, 3257, 3280, 3691
Zero-point energy: 204.9 kcal/mol
Entropy at 298.15 K (vibrations below 60 cm^-1 counted as 60): 665.3 J/(mol K)
Rotational constants (GHz): 0.427, 0.186, 0.161